A distorted molecule, computed positions (Å), relaxed positions (Å), forces (kJ/mol/Å, ±0.9) and work on the way back, half of force times distance (kJ/mol). Atoms in the order of the SMILES, hydrogens last

C=C[C@H](S)S/C=C\CC(C)=O:

atom x y z x0 y0 z0 Fx Fy Fz work
C1 -0.251 -3.564 1.455 -0.256 -3.533 1.458 -23.4 92.0 103.0 1.6
C2 0.327 -2.419 1.882 0.344 -2.412 1.859 -22.7 -56.8 -53.8 0.2
C3 1.373 -1.710 1.094 1.393 -1.721 1.055 59.6 -54.2 -98.9 2.8
S4 2.866 -1.583 2.124 2.878 -1.550 2.083 44.0 76.0 -74.6 3.0
S5 0.875 -0.020 0.579 0.863 -0.045 0.570 -53.8 -68.6 -34.1 1.3
C6 -0.442 -0.476 -0.571 -0.450 -0.458 -0.516 108.5 -84.9 235.4 5.3
C7 -0.812 0.317 -1.535 -0.833 0.301 -1.550 -185.9 11.5 -209.9 3.4
C8 -0.196 1.598 -1.946 -0.185 1.585 -1.971 129.3 1.1 -186.0 3.0
C9 -1.010 2.764 -1.508 -1.005 2.770 -1.479 -64.0 61.5 61.5 0.9
C10 -0.848 3.114 -0.055 -0.851 3.137 -0.027 -4.9 62.7 50.7 1.4
O11 -1.778 3.362 -2.234 -1.751 3.365 -2.224 35.3 -27.5 2.6 0.4
H12 0.006 -4.048 0.535 0.016 -4.009 0.525 24.3 -1.8 -35.3 0.3
H13 -1.048 -4.024 2.037 -1.023 -4.000 2.056 26.4 7.0 -7.2 0.3
H14 0.073 -1.920 2.813 0.071 -1.933 2.791 -21.7 -25.0 -4.7 0.2
H15 1.657 -2.291 0.174 1.627 -2.288 0.157 -43.3 52.9 79.3 0.1
H16 3.548 -0.795 1.210 3.564 -0.796 1.215 -41.9 -59.3 75.7 -0.1
H17 -0.979 -1.391 -0.299 -0.992 -1.361 -0.263 22.1 33.2 -20.0 0.0
H18 -1.709 -0.016 -2.119 -1.705 -0.011 -2.110 83.6 41.7 46.2 0.5
H19 0.834 1.671 -1.538 0.824 1.641 -1.556 -54.0 0.6 -9.3 0.3
H20 -0.120 1.673 -3.075 -0.140 1.649 -3.057 -11.1 -27.4 116.8 1.5
H21 -0.988 2.232 0.591 -0.985 2.259 0.605 12.2 28.7 -24.6 0.2
H22 -1.562 3.900 0.216 -1.569 3.907 0.239 12.5 -30.6 -5.5 -0.2
H23 0.165 3.519 0.122 0.162 3.502 0.143 -31.1 -32.9 -7.6 0.2

Sum of the work: 27.0 kJ/mol. Energy above the relaxed shape: 27.3 kJ/mol